Acidities, computed (isolated molecules, 298.15 K, from a machine-learned potential, ±2 kJ/mol):

CC(N)(O)c1ccc(F)cc1

| ion formed | atom | deprotonation enthalpy (kJ/mol) |
| --- | --- | --- |
| CC(N)([O-])c1ccc(F)cc1 | O | 1510.1 |
| CC([NH-])(O)c1ccc(F)cc1 | N | 1566.1 |

O=C(O)C=C(O)CCl

| ion formed | atom | deprotonation enthalpy (kJ/mol) |
| --- | --- | --- |
| O=C(O)C=C([O-])CCl | O | 1368.6 |

C=CC=C(C(N)=O)C(=O)S(C)(=O)=O

| ion formed | atom | deprotonation enthalpy (kJ/mol) |
| --- | --- | --- |
| C=CC=C(C([NH-])=O)C(=O)S(C)(=O)=O | N | 1435.0 |
| C=CC=C(C(N)=O)C(=O)S([CH2-])(=O)=O | C | 1462.0 |